Calculated conformers (isolated molecules, atoms numbered as in the SMILES, hydrogens last, from a machine-learned potential, ±0.4 kJ/mol)

COC(=O)COC(=O)C(O)O

conformer: shape | energy above the lowest (kJ/mol)
1: C1-O2-C3-O4 0°; O2-C3-C5-O6 179°; C3-C5-O6-C7 -76°; C5-O6-C7-O8 -3°; O6-C7-C9-O10 78°; hydrogen bond O11-H···O8 2.20 Å | 0.0
2: C1-O2-C3-O4 -1°; O2-C3-C5-O6 176°; C3-C5-O6-C7 69°; C5-O6-C7-O8 16°; O6-C7-C9-O10 68°; hydrogen bond O11-H···O8 2.16 Å | 0.3
3: C1-O2-C3-O4 -1°; O2-C3-C5-O6 -178°; C3-C5-O6-C7 74°; C5-O6-C7-O8 3°; O6-C7-C9-O10 162°; hydrogen bond O10-H···O8 2.08 Å | 2.3
4: C1-O2-C3-O4 2°; O2-C3-C5-O6 9°; C3-C5-O6-C7 72°; C5-O6-C7-O8 0°; O6-C7-C9-O10 158°; hydrogen bond O10-H···O8 2.11 Å | 5.1
5: C1-O2-C3-O4 2°; O2-C3-C5-O6 9°; C3-C5-O6-C7 72°; C5-O6-C7-O8 2°; O6-C7-C9-O10 81°; hydrogen bond O11-H···O8 2.12 Å | 5.6

19
COC(=O)COC(=O)C(O)O conformer 1, 0.0 kJ/mol
C 1.681 3.362 -0.000
O 0.936 2.458 -0.829
C 0.295 1.496 -0.158
O 0.304 1.361 1.033
C -0.459 0.615 -1.130
O -1.137 -0.421 -0.439
C -0.350 -1.412 -0.015
O 0.831 -1.495 -0.226
C -1.129 -2.473 0.750
O -1.772 -3.226 -0.249
O -0.266 -3.224 1.526
H 2.445 2.819 0.549
H 1.018 3.859 0.702
H 2.129 4.076 -0.680
H -1.224 1.200 -1.633
H 0.235 0.211 -1.864
H -1.852 -2.009 1.420
H -2.258 -3.927 0.192
H 0.573 -3.271 1.051

19
COC(=O)COC(=O)C(O)O conformer 2, 0.3 kJ/mol
C 2.927 -0.452 -1.721
O 2.402 0.451 -0.735
C 1.091 0.353 -0.535
O 0.358 -0.403 -1.117
C 0.647 1.334 0.533
O -0.761 1.268 0.668
C -1.202 0.117 1.194
O -0.508 -0.675 1.775
C -2.668 -0.137 0.869
O -2.770 -0.370 -0.510
O -3.133 -1.179 1.653
H 2.447 -0.277 -2.680
H 2.754 -1.479 -1.412
H 3.987 -0.238 -1.775
H 0.886 2.348 0.226
H 1.155 1.102 1.467
H -3.280 0.737 1.078
H -1.952 -0.757 -0.840
H -2.380 -1.743 1.862

19
COC(=O)COC(=O)C(O)O conformer 3, 2.3 kJ/mol
C -2.482 -2.762 0.089
O -2.132 -1.561 -0.616
C -1.310 -0.750 0.055
O -0.884 -0.953 1.157
C -1.008 0.474 -0.783
O -0.104 1.331 -0.105
C 1.156 0.903 -0.080
O 1.558 -0.094 -0.629
C 2.076 1.857 0.679
O 3.239 1.183 1.012
O 2.319 2.987 -0.119
H -3.144 -3.306 -0.574
H -1.588 -3.340 0.304
H -2.983 -2.516 1.021
H -1.918 1.047 -0.933
H -0.609 0.162 -1.745
H 1.583 2.224 1.575
H 3.262 0.381 0.474
H 2.969 2.732 -0.781

19
COC(=O)COC(=O)C(O)O conformer 4, 5.1 kJ/mol
C -2.398 -1.410 1.221
O -1.275 -1.097 0.383
C -0.188 -1.821 0.635
O -0.115 -2.700 1.452
C 0.986 -1.460 -0.250
O 0.784 -0.293 -1.041
C 0.808 0.851 -0.363
O 0.990 0.944 0.827
C 0.633 2.069 -1.266
O 0.173 3.127 -0.501
O 1.856 2.341 -1.899
H -2.137 -1.251 2.264
H -3.186 -0.734 0.912
H -2.695 -2.444 1.077
H 1.146 -2.270 -0.955
H 1.859 -1.350 0.388
H -0.073 1.856 -2.065
H 0.388 2.923 0.419
H 2.444 2.720 -1.239

CC(=O)c1ccc2ccc(N)cc2n1

1: C1-C2-C4-C5 -180°; C9-C10-N11-H22 -29° | 0.0
2: C1-C2-C4-C5 -10°; C9-C10-N11-H22 -30° | 25.7

COc1ccc(/N=N/C2CCCC2)nn1

1: C1-O2-C3-C4 180°; C5-C6-N7-N8 -4°; N7-N8-C9-C10 128° | 0.0
2: C1-O2-C3-C4 180°; C5-C6-N7-N8 -8°; N7-N8-C9-C10 115° | 0.1
3: C1-O2-C3-C4 -180°; C5-C6-N7-N8 0°; N7-N8-C9-C10 127° | 0.5
4: C1-O2-C3-C4 180°; C5-C6-N7-N8 6°; N7-N8-C9-C10 123° | 1.0
5: C1-O2-C3-C4 180°; C5-C6-N7-N8 9°; N7-N8-C9-C10 -121° | 1.5